# Electron affinities of radicals (calculated, gas phase, 298.15 K, ±0.5 kcal/mol)

| radical | anion | electron affinity (kcal/mol) |
| --- | --- | --- |
| CCc1cccc(NC[NH])c1 | CCc1cccc(NC[NH-])c1 | 32.3 |
| CCc1cccc([N]CN)c1 | CCc1cccc([N-]CN)c1 | 40.6 |